## Computed geometry and vibrations (gas phase, Å, at the energy minimum)

### C=CC(C=C)S/C=C\B(O)O, C7H11BO2S

Harmonic vibrations (cm^-1): 28, 43, 62, 79, 95, 131, 179, 243, 249, 280, 300, 328, 430, 438, 445, 570, 611, 635, 643, 656, 676, 723, 770, 807, 836, 919, 942, 947, 988, 999, 1012, 1017, 1036, 1083, 1133, 1165, 1186, 1226, 1285, 1312, 1317, 1326, 1409, 1430, 1454, 1466, 1619, 1684, 1691, 3078, 3138, 3145, 3148, 3158, 3159, 3162, 3242, 3244, 3748, 3855
Zero-point energy: 454 kJ/mol
Entropy at 298.15 K (vibrations below 60 cm^-1 counted as 60): 474.8 J/(mol K)
Rotational constants (GHz): 1.662, 0.472, 0.391

22
C=CC(C=C)S/C=C\B(O)O C7H11BO2S
C 2.3909 -2.4235 0.7244
C 1.1141 -2.3309 0.3601
C 0.2499 -1.1478 0.6701
C -1.0097 -1.5456 1.3693
C -1.4303 -0.9885 2.5038
S -0.1432 -0.3670 -0.9488
C -1.1108 1.0056 -0.4341
C -1.0593 2.2199 -1.0046
B -0.0701 2.7337 -2.1011
O 1.0327 2.0656 -2.5387
O -0.3301 3.9656 -2.6243
H 2.8775 -1.6264 1.2704
H 2.9783 -3.2985 0.4896
H 0.6402 -3.1371 -0.1889
H 0.8057 -0.4219 1.2634
H -1.5905 -2.3267 0.8915
H -2.3453 -1.3084 2.9800
H -0.8634 -0.2027 2.9856
H -1.8191 0.7773 0.3543
H -1.7903 2.9340 -0.6387
H 1.1430 1.2108 -2.1074
H 0.3297 4.2126 -3.2760

### C=CC(C=C)S/C=C/Br, C7H9BrS

Harmonic vibrations (cm^-1): 36, 57, 68, 89, 113, 198, 218, 246, 253, 307, 351, 440, 444, 630, 646, 731, 769, 807, 842, 918, 940, 946, 947, 989, 1012, 1017, 1132, 1164, 1196, 1226, 1286, 1289, 1317, 1325, 1453, 1467, 1602, 1684, 1691, 3076, 3145, 3148, 3158, 3161, 3175, 3224, 3240, 3243
Zero-point energy: 361 kJ/mol
Entropy at 298.15 K (vibrations below 60 cm^-1 counted as 60): 452.2 J/(mol K)
Rotational constants (GHz): 2.164, 0.334, 0.304

18
C=CC(C=C)S/C=C/Br C7H9BrS
C 2.6795 0.3636 -1.5640
C 1.5061 0.9027 -1.2416
C 0.4467 0.1755 -0.4729
C -0.8733 0.2002 -1.1723
C -1.6168 -0.8855 -1.3802
S 0.3191 1.0329 1.1515
C -0.9327 0.0759 1.9136
C -0.8265 -0.2840 3.1907
Br -2.2282 -1.1641 4.0884
H 2.9298 -0.6485 -1.2756
H 3.4163 0.9200 -2.1241
H 1.2720 1.9203 -1.5347
H 0.7607 -0.8508 -0.2830
H -1.2210 1.1755 -1.4946
H -2.5705 -0.8257 -1.8838
H -1.2834 -1.8623 -1.0546
H -1.8130 -0.1590 1.3283
H 0.0351 -0.0867 3.8088

### C=CC(C=C)S/C=C/F, C7H9FS

Harmonic vibrations (cm^-1): 43, 56, 71, 97, 145, 232, 250, 261, 308, 331, 434, 441, 476, 631, 648, 804, 826, 884, 919, 932, 939, 945, 988, 1012, 1017, 1129, 1135, 1164, 1224, 1234, 1284, 1316, 1325, 1328, 1453, 1466, 1669, 1685, 1691, 3074, 3145, 3147, 3157, 3160, 3190, 3226, 3240, 3242
Zero-point energy: 367 kJ/mol
Entropy at 298.15 K (vibrations below 60 cm^-1 counted as 60): 431.1 J/(mol K)
Rotational constants (GHz): 2.164, 0.727, 0.606

18
C=CC(C=C)S/C=C/F C7H9FS
C -0.9174 -2.6816 -1.1867
C -1.2810 -1.4457 -0.8519
C -0.3775 -0.4770 -0.1545
C -1.0084 0.0922 1.0743
C -0.4095 0.1268 2.2636
S -0.0304 0.8645 -1.3651
C 1.0012 1.9025 -0.4038
C 2.2366 2.1543 -0.8214
F 3.0199 3.0326 -0.1811
H -1.6027 -3.3518 -1.6843
H 0.0751 -3.0524 -0.9680
H -2.2784 -1.0876 -1.0820
H 0.5714 -0.9548 0.0894
H -2.0021 0.5073 0.9468
H 0.5855 -0.2757 2.4007
H -0.9000 0.5517 3.1271
H 0.6091 2.3793 0.4842
H 2.7087 1.7153 -1.6874

### C=CC(C=C)S/C=C\F, C7H9FS

Harmonic vibrations (cm^-1): 31, 69, 75, 92, 140, 197, 254, 281, 316, 395, 453, 528, 584, 655, 693, 739, 800, 834, 889, 911, 942, 949, 998, 1022, 1027, 1054, 1068, 1180, 1217, 1239, 1306, 1322, 1330, 1367, 1453, 1463, 1680, 1685, 1688, 3047, 3143, 3154, 3164, 3167, 3188, 3234, 3238, 3248
Zero-point energy: 368 kJ/mol
Entropy at 298.15 K (vibrations below 60 cm^-1 counted as 60): 426.8 J/(mol K)
Rotational constants (GHz): 2.587, 0.734, 0.593

18
C=CC(C=C)S/C=C\F C7H9FS
C 0.4605 -2.1939 -2.0468
C 0.1665 -1.9558 -0.7703
C -0.1640 -0.6049 -0.2025
C 0.0206 0.5295 -1.1509
C -0.9435 1.3962 -1.4598
S 0.9230 -0.3986 1.2628
C 0.2046 1.0395 1.9419
C 0.3197 1.3911 3.2170
F 0.9787 0.6294 4.1025
H 0.6772 -3.1973 -2.3821
H 0.4818 -1.4052 -2.7853
H 0.1477 -2.7734 -0.0591
H -1.1898 -0.6170 0.1727
H 1.0140 0.6410 -1.5696
H -0.7654 2.2158 -2.1406
H -1.9390 1.2975 -1.0463
H -0.3163 1.7082 1.2703
H -0.0763 2.2978 3.6462

### C=CC(C=C)S/C=C/OC, C8H12OS

Harmonic vibrations (cm^-1): 43, 47, 60, 82, 108, 206, 218, 254, 258, 280, 318, 332, 381, 400, 532, 568, 585, 691, 793, 819, 907, 908, 935, 944, 971, 976, 998, 1022, 1027, 1066, 1171, 1184, 1191, 1214, 1250, 1281, 1305, 1322, 1329, 1349, 1453, 1462, 1474, 1503, 1515, 1652, 1683, 1688, 3026, 3046, 3095, 3142, 3152, 3160, 3163, 3164, 3199, 3207, 3236, 3246
Zero-point energy: 476 kJ/mol
Entropy at 298.15 K (vibrations below 60 cm^-1 counted as 60): 458.4 J/(mol K)
Rotational constants (GHz): 2.234, 0.552, 0.470

22
C=CC(C=C)S/C=C/OC C8H12OS
C -0.5189 2.1629 0.4440
C 0.5997 1.4905 0.7144
C 1.2859 0.5992 -0.2628
C 2.7427 0.8921 -0.4697
C 3.3971 1.9287 0.0512
S 1.1795 -1.1462 0.3109
C -0.5494 -1.4112 0.1948
C -1.0175 -2.2826 -0.7099
O -2.2951 -2.6723 -0.8828
C -3.2464 -2.0741 -0.0193
H -0.9753 2.1169 -0.5362
H -0.9996 2.7784 1.1905
H 1.0411 1.5370 1.7036
H 0.7696 0.6293 -1.2250
H 3.2698 0.1869 -1.1023
H 4.4468 2.0772 -0.1548
H 2.9046 2.6566 0.6802
H -1.1881 -0.8968 0.8977
H -0.3560 -2.7819 -1.4037
H -4.2083 -2.4961 -0.2880
H -3.2643 -0.9916 -0.1553
H -3.0177 -2.3028 1.0226

### C=CC(C=C)S/C=C\OC, C8H12OS

Harmonic vibrations (cm^-1): 19, 51, 69, 87, 99, 123, 171, 193, 244, 272, 287, 371, 426, 438, 473, 623, 643, 688, 720, 765, 807, 898, 916, 930, 940, 990, 1010, 1011, 1016, 1134, 1156, 1165, 1184, 1209, 1225, 1292, 1295, 1317, 1325, 1385, 1449, 1465, 1482, 1506, 1514, 1674, 1684, 1690, 3024, 3095, 3106, 3142, 3146, 3154, 3155, 3158, 3159, 3206, 3237, 3241
Zero-point energy: 474 kJ/mol
Entropy at 298.15 K (vibrations below 60 cm^-1 counted as 60): 464.4 J/(mol K)
Rotational constants (GHz): 1.495, 0.751, 0.701

22
C=CC(C=C)S/C=C\OC C8H12OS
C 3.0653 -1.5759 -0.6350
C 2.6444 -0.3153 -0.5546
C 1.2267 0.0676 -0.2631
C 0.7102 1.0738 -1.2358
C -0.4479 0.9471 -1.8813
S 1.2651 0.7789 1.4375
C -0.3663 1.3724 1.6617
C -1.4865 0.6803 1.4339
O -1.4829 -0.5953 0.9801
C -2.7762 -1.1714 0.8797
H 4.0982 -1.8097 -0.8468
H 2.3836 -2.4033 -0.4892
H 3.3419 0.5036 -0.6939
H 0.5881 -0.8128 -0.2468
H 1.3292 1.9519 -1.3856
H -1.0785 0.0816 -1.7253
H -0.7875 1.7003 -2.5774
H -0.4672 2.3887 2.0118
H -2.4607 1.1324 1.5835
H -3.3984 -0.6065 0.1834
H -3.2611 -1.2073 1.8558
H -2.6396 -2.1810 0.5071